## Computed geometry and vibrations of COC(=O)[C@@H]1CC[C@H](S(N)(=O)=O)[C@H]1N, C7H14N2O4S (gas phase, Å, at the energy minimum)

28
C7H14N2O4S
C 0.9616 -0.1544 0.2676
O 2.9731 0.9721 0.7340
N -0.6847 -1.1510 1.8365
N -3.3693 -1.2247 -2.0221
H -3.7068 -0.6178 -2.7548
H 3.3140 2.7728 1.7106
H -0.2886 -0.6788 2.6409
H 0.5614 1.3926 -1.1752
O -2.7789 1.0219 -1.1609
C 3.7790 1.7992 1.5825
H 0.1955 -1.4368 -2.2108
S -2.7968 -0.3482 -0.7513
C -0.2288 -0.5321 -1.7792
H 3.9024 1.3326 2.5562
H 1.4310 -1.1431 0.2861
H -1.6775 -1.2483 2.0169
H 4.7326 1.8918 1.0764
C -1.1301 -0.9181 -0.5876
C 0.8735 0.3468 -1.1750
H 1.8175 0.2752 -1.7079
H -0.7786 -0.0173 -2.5637
O 1.3258 1.1731 2.2443
O -3.4972 -0.7588 0.4286
H -1.2054 -1.9972 -0.4551
H -0.9003 0.7120 0.8116
C 1.7391 0.7318 1.2001
H -4.0635 -1.8941 -1.7225
C -0.5000 -0.3011 0.6738

Harmonic vibrations (cm^-1): 21, 45, 60, 96, 114, 155, 166, 174, 196, 221, 252, 264, 300, 333, 364, 367, 408, 423, 487, 517, 537, 579, 619, 635, 670, 742, 793, 860, 897, 910, 942, 955, 970, 1015, 1037, 1072, 1083, 1086, 1099, 1163, 1177, 1185, 1186, 1215, 1223, 1234, 1254, 1280, 1299, 1312, 1338, 1341, 1371, 1391, 1405, 1435, 1481, 1491, 1497, 1508, 1510, 1593, 1664, 1785, 2989, 3038, 3059, 3067, 3074, 3091, 3124, 3136, 3150, 3182, 3488, 3538, 3568, 3651
Zero-point energy: 144.3 kcal/mol
Entropy at 298.15 K (vibrations below 60 cm^-1 counted as 60): 509.3 J/(mol K)
Rotational constants (GHz): 1.474, 0.328, 0.300